Computed deprotonation enthalpies (isolated molecules, 298.15 K, machine-learned potential, ±2 kJ/mol):

COC(=O)c1ncccc1OC(C)=O

ion formed: atom | deprotonation enthalpy (kJ/mol)
[CH2-]C(=O)Oc1cccnc1C(=O)OC: C | 1492

N#Cc1c[nH]cn1

N#Cc1c[n-]cn1: N | 1380